Isomers, computed (gas phase, 298.15 K)

**C9H17OP (±0.2 kcal/mol)**

| isomer | ΔH relative to the lowest isomer listed (kcal/mol) |
| --- | --- |
| CP(C)[C@@H]1CC[C@@H]([C@@H]2CO2)C1 | 0.1 |
| CP(C)[C@@H]1CC[C@H]([C@H]2CO2)C1 | 0.0 |
| CP(C)[C@@H]1CC[C@@H]([C@H]2CO2)C1 | 0.1 |
| CP(C)[C@@H]1CC[C@H]([C@@H]2CO2)C1 | 0.0 |

**C11H14O4 (±0.2 kcal/mol)**

| isomer | ΔH relative to the lowest isomer listed (kcal/mol) |
| --- | --- |
| O[C@H](C[C@@H]1CO1)[C@@H](O)Oc1ccccc1 | 0.6 |
| O[C@H](C[C@H]1CO1)[C@@H](O)Oc1ccccc1 | 1.6 |
| O[C@@H](C[C@H]1CO1)[C@@H](O)Oc1ccccc1 | 0.0 |
| O[C@@H](C[C@@H]1CO1)[C@@H](O)Oc1ccccc1 | 0.9 |

**C13H20N4O5S2 (±0.3 kcal/mol)**

| isomer | ΔH relative to the lowest isomer listed (kcal/mol) |
| --- | --- |
| NS(=O)(=O)CC(=O)Nc1nnoc1CO[C@@H]1SCC[C@H]2CCC[C@H]21 | 1.3 |
| NS(=O)(=O)CC(=O)Nc1nnoc1CO[C@@H]1SCC[C@@H]2CCC[C@H]21 | 1.3 |
| NS(=O)(=O)CC(=O)Nc1nnoc1CO[C@@H]1SCC[C@@H]2CCC[C@@H]21 | 2.3 |
| NS(=O)(=O)CC(=O)Nc1nnoc1CO[C@@H]1SCC[C@H]2CCC[C@@H]21 | 0.0 |

**C6H9NO4 (±0.5 kcal/mol)**

| isomer | ΔH relative to the lowest isomer listed (kcal/mol) |
| --- | --- |
| COCC(=O)O/N=C/C(C)=O | 39.7 |
| COC(=O)[C@@H]1N[C@H]1OC(C)=O | 0.0 |

**C12H17N3O2 (±0.3 kcal/mol)**

| isomer | ΔH relative to the lowest isomer listed (kcal/mol) |
| --- | --- |
| CN[C@@H]1CCCC[C@H]1C(=O)Oc1cccnn1 | 0.0 |
| CN[C@@H]1CCCC[C@@H]1C(=O)Oc1cccnn1 | 1.4 |

**C6H11Cl (±0.3 kcal/mol)**

| isomer | ΔH relative to the lowest isomer listed (kcal/mol) |
| --- | --- |
| ClCCC1CCC1 | 18.5 |
| ClCC1CCCC1 | 0.0 |

**C13H25ClN4O (±0.3 kcal/mol)**

| isomer | ΔH relative to the lowest isomer listed (kcal/mol) |
| --- | --- |
| C[C@@H](C1NCCCN1)[C@@H]1CN[C@@H]2NCC[C@](O)(Cl)[C@@H]21 | 8.9 |
| C[C@@H](C1NCCCN1)[C@@H]1CN[C@@H]2NCC[C@](O)(Cl)[C@H]21 | 0.0 |
| C[C@@H](C1NCCCN1)[C@@H]1CN[C@@H]2NCC[C@@](O)(Cl)[C@@H]21 | 0.9 |

**C8H14O2 (±0.2 kcal/mol)**

| isomer | ΔH relative to the lowest isomer listed (kcal/mol) |
| --- | --- |
| COC[C@@H](O)/C=C/C1CC1 | 0.0 |
| COC[C@@H](O)/C=C\C1CC1 | 2.3 |